Calculated conformers (isolated molecules, atoms numbered as in the SMILES, hydrogens last, from a machine-learned potential, ±0.1 kcal/mol)

CS/C(=C\OC(C)=O)C1CC1

conformer,shape,energy above the lowest (kcal/mol)
1,C1-S2-C3-C4 -163°; C3-C4-O5-C6 179°; C4-O5-C6-C7 180°; S2-C3-C9-C10 75°,0.00
2,C1-S2-C3-C4 -56°; C3-C4-O5-C6 -180°; C4-O5-C6-C7 179°; S2-C3-C9-C10 -83°,1.61

CS/C=C(/B(O)O)C1CC1

conformer,shape,energy above the lowest (kcal/mol)
1,C1-S2-C3-C4 180°; C3-C4-B5-O6 3°; C4-B5-O6-H15 -180°; C4-B5-O7-H16 -2°; C3-C4-C8-C9 -130°,0.00
2,C1-S2-C3-C4 178°; C3-C4-B5-O6 -1°; C4-B5-O6-H15 180°; C4-B5-O7-H16 0°; C3-C4-C8-C9 -145°,2.59
3,C1-S2-C3-C4 -176°; C3-C4-B5-O6 20°; C4-B5-O6-H15 7°; C4-B5-O7-H16 180°; C3-C4-C8-C9 -136°,3.13
4,C1-S2-C3-C4 179°; C3-C4-B5-O6 2°; C4-B5-O6-H15 -179°; C4-B5-O7-H16 -180°; C3-C4-C8-C9 -145°,4.23

CS/C=C(\B(O)O)C1CC1

conformer,shape,energy above the lowest (kcal/mol)
1,C1-S2-C3-C4 -138°; C3-C4-B5-O6 -169°; C4-B5-O6-H15 -179°; C4-B5-O7-H16 -4°; C3-C4-C8-C9 141°,0.00
2,C1-S2-C3-C4 -139°; C3-C4-B5-O6 -176°; C4-B5-O6-H15 -178°; C4-B5-O7-H16 -2°; C3-C4-C8-C9 15°,0.06
3,C1-S2-C3-C4 137°; C3-C4-B5-O6 175°; C4-B5-O6-H15 179°; C4-B5-O7-H16 2°; C3-C4-C8-C9 21°,0.33
4,C1-S2-C3-C4 -179°; C3-C4-B5-O6 174°; C4-B5-O6-H15 -180°; C4-B5-O7-H16 179°; C3-C4-C8-C9 26°,5.45